Bond dissociation enthalpies (computed, isolated molecules, 298.15 K, ±0.5 kcal/mol):

**c1scc2c1CCCN2**

| bond | radicals formed | bond dissociation enthalpy (kcal/mol) |
| --- | --- | --- |
| C-H | [c]1scc2c1CCCN2 + [H] (hydrogen atom) | 117.4 |
| C-H | [c]1scc2c1NCCC2 + [H] (hydrogen atom) | 115.0 |
| C-H | [CH]1CCNc2cscc21 + [H] (hydrogen atom) | 86.1 |
| C-H | [CH]1CNc2cscc2C1 + [H] (hydrogen atom) | 100.2 |
| C-H | [CH]1CCc2cscc2N1 + [H] (hydrogen atom) | 90.3 |
| N-H | c1scc2c1CCC[N]2 + [H] (hydrogen atom) | 84.1 |

**c1scc2c1CCN2**

| bond | radicals formed | bond dissociation enthalpy (kcal/mol) |
| --- | --- | --- |
| C-H | [c]1scc2c1CCN2 + [H] (hydrogen atom) | 117.3 |
| C-H | [c]1scc2c1NCC2 + [H] (hydrogen atom) | 118.4 |
| C-H | [CH]1CNc2cscc21 + [H] (hydrogen atom) | 86.1 |
| C-H | [CH]1Cc2cscc2N1 + [H] (hydrogen atom) | 91.2 |
| N-H | c1scc2c1CC[N]2 + [H] (hydrogen atom) | 82.6 |

**c1scc2c1COCN2**

| bond | radicals formed | bond dissociation enthalpy (kcal/mol) |
| --- | --- | --- |
| C-H | [c]1scc2c1COCN2 + [H] (hydrogen atom) | 117.6 |
| C-H | [c]1scc2c1NCOC2 + [H] (hydrogen atom) | 118.6 |
| C-H | [CH]1OCNc2cscc21 + [H] (hydrogen atom) | 83.4 |
| C-H | [CH]1Nc2cscc2CO1 + [H] (hydrogen atom) | 91.3 |
| N-H | c1scc2c1COC[N]2 + [H] (hydrogen atom) | 82.6 |

**c1snc2c1CCC2**

| bond | radicals formed | bond dissociation enthalpy (kcal/mol) |
| --- | --- | --- |
| C-H | [c]1snc2c1CCC2 + [H] (hydrogen atom) | 116.7 |
| C-H | [CH]1CCc2nscc21 + [H] (hydrogen atom) | 87.6 |
| C-H | [CH]1Cc2csnc2C1 + [H] (hydrogen atom) | 97.2 |
| C-H | [CH]1CCc2csnc21 + [H] (hydrogen atom) | 88.2 |